Calculated bond lengths and angles of CS[C@H]1CC(=O)N(O)C1 (isolated molecules, atoms numbered as in the SMILES, hydrogens last):

bond	length (Å)
C1-S2	1.801
S2-C3	1.797
C3-C4	1.535
C4-C5	1.511
C5=O6	1.218
C5-N7	1.357
N7-O8	1.389
N7-C9	1.444
C9-C3	1.538

angle	value (degrees)
C1-S2-C3	99.5
S2-C3-C4	110.7
S2-C3-C9	114.8
C4-C3-C9	104.1
C3-C4-C5	103.8
C4-C5-O6	130.1
C4-C5-N7	106.9
O6-C5-N7	122.9
C5-N7-O8	116.9
C5-N7-C9	113.8
O8-N7-C9	118.4
N7-C9-C3	99.8